# Calculated reaction enthalpies from bond strengths (isolated molecules, 298.15 K, bond dissociation enthalpies in kJ/mol, machine-learned potential, ±2 kJ/mol)

COC(=O)CC(=O)OCBr + water, O → OCBr + COC(=O)CC(=O)O
Broken: C-O in COC(=O)CC(=O)OCBr 367.4, O-H in water, O 496.4
Formed: C-O in OCBr 397.4, O-H in COC(=O)CC(=O)O 465.2
ΔH = 863.8 - 862.6 = 1.2 kJ/mol

CC(=O)CCC(C)S(C)(=O)=O + ammonia, N → methylamine, CN + CC(=O)CCCS(C)(=O)=O
Broken: C-C in CC(=O)CCC(C)S(C)(=O)=O 375.4, N-H in ammonia, N 448.6
Formed: C-N in methylamine, CN 352.4, C-H in CC(=O)CCCS(C)(=O)=O 419.7
ΔH = 824.0 - 772.1 = 51.9 kJ/mol

COC(=O)CC(C#N)S(C)=O + methane, C → CCC(C#N)S(C)=O + methyl formate, COC=O
Broken: C-C in COC(=O)CC(C#N)S(C)=O 386.5, C-H in methane, C 438.0
Formed: C-C in CCC(C#N)S(C)=O 376.0, C-H in methyl formate, COC=O 415.9
ΔH = 824.5 - 791.9 = 32.6 kJ/mol